Computed reaction thermochemistry (gas phase, 298.15 K, machine-learned potential, ±0.6 kcal/mol)

reaction: type, heat of reaction (kcal/mol)
- CC#CCSCC + ClCl → CC#CCSC(C)Cl + Cl: chlorination of a saturated carbon, -30.6
- CC(=O)CCSCCN + C#N → CC(O)(C#N)CCSCCN: addition of hydrogen cyanide to the carbonyl group, -13.4
- CC(=O)CCSCS + NO → CC(CCSCS)=NO + O: oxime formation, -10.1
- CC(=O)CSCC(=O)O + ClCl → O=C(O)CSCC(=O)CCl + Cl: chlorination of a saturated carbon, -24.6